Bond dissociation enthalpies (computed, isolated molecules, 298.15 K, machine-learned potential, ±2 kJ/mol)

CCc1cocc1C(N)=O

bond	radicals formed	bond dissociation enthalpy (kJ/mol)
C-C	[CH3] + [CH2]c1cocc1C(N)=O	331.7
C-C	[CH2]C + NC(=O)c1[c]coc1	456.8
C-C	CCc1[c]coc1 + N[C]=O	451.5
C-N	CCc1cocc1[C]=O + [NH2]	406.2
C-H	[CH2]Cc1cocc1C(N)=O + [H]	426.7
C-H	C[CH]c1cocc1C(N)=O + [H]	371.7
C-H	CCc1[c]occ1C(N)=O + [H]	503.5
C-H	CCc1co[c]c1C(N)=O + [H]	494.9
N-H	CCc1cocc1C([NH])=O + [H]	459.7

CCc1cocc1C1CC1

bond	radicals formed	bond dissociation enthalpy (kJ/mol)
C-C	[CH3] + [CH2]c1cocc1C1CC1	326.8
C-C	[CH2]C + [c]1cocc1C1CC1	456.1
C-C	CCc1[c]coc1 + [CH]1CC1	498.3
C-H	[CH2]Cc1cocc1C1CC1 + [H]	424.6
C-H	C[CH]c1cocc1C1CC1 + [H]	373.6
C-H	CCc1[c]occ1C1CC1 + [H]	499.4
C-H	CCc1co[c]c1C1CC1 + [H]	498.9
C-H	CCc1cocc1[C]1CC1 + [H]	411.0
C-H	CCc1cocc1C1[CH]C1 + [H]	455.1

CCc1cocc1C=O

bond	radicals formed	bond dissociation enthalpy (kJ/mol)
C-C	[CH3] + [CH2]c1cocc1C=O	330.7
C-C	[CH2]C + O=Cc1[c]coc1	468.2
C-C	CCc1[c]coc1 + [CH]=O	446.0
C-H	[CH2]Cc1cocc1C=O + [H]	427.0
C-H	C[CH]c1cocc1C=O + [H]	370.3
C-H	CCc1[c]occ1C=O + [H]	503.7
C-H	CCc1co[c]c1C=O + [H]	499.0
C-H	CCc1cocc1[C]=O + [H]	377.2

CCc1cocc1CN

bond	radicals formed	bond dissociation enthalpy (kJ/mol)
C-C	[CH3] + [CH2]c1cocc1CN	327.0
C-C	[CH2]C + NCc1[c]coc1	457.5
C-C	CCc1[c]coc1 + [CH2]N	427.7
C-N	[CH2]c1cocc1CC + [NH2]	308.8
C-H	[CH2]Cc1cocc1CN + [H]	423.2
C-H	C[CH]c1cocc1CN + [H]	368.8
C-H	CCc1[c]occ1CN + [H]	499.9
C-H	CCc1co[c]c1CN + [H]	499.0
C-H	CCc1cocc1[CH]N + [H]	344.9
N-H	CCc1cocc1C[NH] + [H]	421.0

CCc1cocc1N

bond	radicals formed	bond dissociation enthalpy (kJ/mol)
C-C	[CH3] + [CH2]c1cocc1N	326.2
C-C	[CH2]C + Nc1[c]coc1	459.2
C-N	CCc1[c]coc1 + [NH2]	447.1
C-H	[CH2]Cc1cocc1N + [H]	422.2
C-H	C[CH]c1cocc1N + [H]	367.5
C-H	CCc1[c]occ1N + [H]	498.5
C-H	CCc1co[c]c1N + [H]	496.9
N-H	CCc1cocc1[NH] + [H]	360.5

CCc1cocc1N(C)C

bond	radicals formed	bond dissociation enthalpy (kJ/mol)
C-C	[CH3] + [CH2]c1cocc1N(C)C	326.8
C-C	[CH2]C + CN(C)c1[c]coc1	452.9
C-N	CCc1[c]coc1 + C[N]C	415.8
C-N	CCc1cocc1[N]C + [CH3]	279.6
C-H	[CH2]Cc1cocc1N(C)C + [H]	425.0
C-H	C[CH]c1cocc1N(C)C + [H]	367.8
C-H	CCc1[c]occ1N(C)C + [H]	497.2
C-H	CCc1co[c]c1N(C)C + [H]	497.1
C-H	[CH2]N(C)c1cocc1CC + [H]	385.9

CCc1cocc1NC(C)=O

bond	radicals formed	bond dissociation enthalpy (kJ/mol)
C-C	[CH3] + [CH2]c1cocc1NC(C)=O	326.2
C-C	[CH2]C + CC(=O)Nc1[c]coc1	459.4
C-N	CCc1[c]coc1 + CC([NH])=O	483.6
C-N	CCc1cocc1[NH] + C[C]=O	340.3
C-C	CCc1cocc1N[C]=O + [CH3]	373.5
C-H	[CH2]Cc1cocc1NC(C)=O + [H]	421.1
C-H	C[CH]c1cocc1NC(C)=O + [H]	367.4
C-H	CCc1[c]occ1NC(C)=O + [H]	500.6
C-H	CCc1co[c]c1NC(C)=O + [H]	508.1
N-H	CCc1cocc1[N]C(C)=O + [H]	386.8
C-H	[CH2]C(=O)Nc1cocc1CC + [H]	408.9

CCc1cocc1S(C)(=O)=O

bond	radicals formed	bond dissociation enthalpy (kJ/mol)
C-C	[CH3] + [CH2]c1cocc1S(C)(=O)=O	331.0
C-C	[CH2]C + CS(=O)(=O)c1[c]coc1	469.5
C-S	CCc1[c]coc1 + C[S](=O)=O	375.1
C-S	CCc1cocc1[S](=O)=O + [CH3]	304.6
C-H	[CH2]Cc1cocc1S(C)(=O)=O + [H]	424.2
C-H	C[CH]c1cocc1S(C)(=O)=O + [H]	370.2
C-H	CCc1[c]occ1S(C)(=O)=O + [H]	503.6
C-H	CCc1co[c]c1S(C)(=O)=O + [H]	508.6
C-H	[CH2]S(=O)(=O)c1cocc1CC + [H]	436.1